# Conformers (calculated, gas phase, atoms numbered as in the SMILES, hydrogens last, from a machine-learned potential, ±0.4 kJ/mol)

## C=CCC(=O)Nc1cccc(Cl)c1

conformer: shape, relative energy (kJ/mol)
- 1: C1-C2-C3-C4 110°; C2-C3-C4-O5 148°; C3-C4-N6-C7 -177°; C4-N6-C7-C8 0°, 0.0
- 2: C1-C2-C3-C4 111°; C2-C3-C4-O5 148°; C3-C4-N6-C7 -177°; C4-N6-C7-C8 179°, 0.4
- 3: C1-C2-C3-C4 122°; C2-C3-C4-O5 86°; C3-C4-N6-C7 176°; C4-N6-C7-C8 2°, 5.2
- 4: C1-C2-C3-C4 -130°; C2-C3-C4-O5 -42°; C3-C4-N6-C7 177°; C4-N6-C7-C8 8°, 6.1
- 5: C1-C2-C3-C4 7°; C2-C3-C4-O5 -107°; C3-C4-N6-C7 -176°; C4-N6-C7-C8 173°, 8.0

## CO/N=C/c1nc(C=O)c2c(n1)CC[C@@H](CN)C2

- 1: C1-O2-N3-C4 -180°; N3-C4-C5-N6 0°; N6-C7-C8-O9 -174°; C14-C15-C16-N17 -65°; C15-C16-N17-H31 170°, 0.0
- 2: C1-O2-N3-C4 -180°; N3-C4-C5-N6 1°; N6-C7-C8-O9 -173°; C14-C15-C16-N17 -178°; C15-C16-N17-H31 169°, 0.4
- 3: C1-O2-N3-C4 -180°; N3-C4-C5-N6 -180°; N6-C7-C8-O9 -174°; C14-C15-C16-N17 -177°; C15-C16-N17-H31 170°, 0.9
- 4: C1-O2-N3-C4 -180°; N3-C4-C5-N6 0°; N6-C7-C8-O9 -175°; C14-C15-C16-N17 -178°; C15-C16-N17-H31 57°, 1.5
- 5: C1-O2-N3-C4 -180°; N3-C4-C5-N6 180°; N6-C7-C8-O9 -174°; C14-C15-C16-N17 -178°; C15-C16-N17-H31 -62°, 1.9

## CC(=O)NN(OC(C)=O)C(=O)O

- 1: C1-C2-N4-N5 -2°; C2-N4-N5-O6 104°; N4-N5-O6-C7 69°; N5-O6-C7-C8 -178°; N4-N5-C10-O11 25°, 0.0
- 2: C1-C2-N4-N5 180°; C2-N4-N5-O6 71°; N4-N5-O6-C7 78°; N5-O6-C7-C8 178°; N4-N5-C10-O11 -31°, 6.7
- 3: C1-C2-N4-N5 3°; C2-N4-N5-O6 95°; N4-N5-O6-C7 -147°; N5-O6-C7-C8 166°; N4-N5-C10-O11 0°; hydrogen bond O12-H···O9 1.74 Å, 7.5
- 4: C1-C2-N4-N5 10°; C2-N4-N5-O6 -126°; N4-N5-O6-C7 112°; N5-O6-C7-C8 -178°; N4-N5-C10-O11 -22°, 9.4
- 5: C1-C2-N4-N5 15°; C2-N4-N5-O6 97°; N4-N5-O6-C7 -132°; N5-O6-C7-C8 -174°; N4-N5-C10-O11 -153°, 9.8